Acidities (calculated, isolated molecules, 298.15 K, ±2 kJ/mol)

CC(=O)c1ncccc1P(C)C:

ion formed	atom	deprotonation enthalpy (kJ/mol)
[CH2-]C(=O)c1ncccc1P(C)C	C	1496

CC(C)(C)c1cccnc1C(=O)O:

ion formed	atom	deprotonation enthalpy (kJ/mol)
CC(C)(C)c1cccnc1C(=O)[O-]	O	1421

CC(C)(C)c1ncccc1C(N)=O:

ion formed	atom	deprotonation enthalpy (kJ/mol)
CC(C)(C)c1ncccc1C([NH-])=O	N	1462

CC(C)(C)c1ncccc1N:

ion formed	atom	deprotonation enthalpy (kJ/mol)
CC(C)(C)c1ncccc1[NH-]	N	1496

CC(C)(C)c1ncccc1S:

ion formed	atom	deprotonation enthalpy (kJ/mol)
CC(C)(C)c1ncccc1[S-]	S	1394

CC(C)c1cccnc1CCO:

ion formed	atom	deprotonation enthalpy (kJ/mol)
CC(C)c1cccnc1CC[O-]	O	1550